Heats of reaction (calculated, gas phase, 298.15 K, ±2 kJ/mol):

{"reaction": "NCCC(=O)CCl + O (water) ⇌ NCCC(O)(O)CCl", "delta_h_kj_per_mol": -33.2, "delta_g_kj_per_mol": 17.9, "log10_k": -3.1}
{"reaction": "NCCC(=O)CCl + C (methane) ⇌ CCC(=O)CCl + CN (methylamine)", "delta_h_kj_per_mol": 23.2, "delta_g_kj_per_mol": 13.6, "log10_k": -2.4}
{"reaction": "NCCC(=O)CCl + C (methane) ⇌ CCCN + O=CCCl", "delta_h_kj_per_mol": 48.3, "delta_g_kj_per_mol": 37.4, "log10_k": -6.5}
{"reaction": "NCCC(=O)CCl + O (water) ⇌ NCCC(=O)CO + Cl (hydrogen chloride)", "delta_h_kj_per_mol": 7.0, "delta_g_kj_per_mol": 10.5, "log10_k": -1.8}
{"reaction": "NCCC(=O)CCl + C#N (hydrogen cyanide) ⇌ N#CC(O)(CCl)CCN", "delta_h_kj_per_mol": -61.5, "delta_g_kj_per_mol": -10.3, "log10_k": 1.8}
{"reaction": "NCCC(=O)CCl + CN (methylamine) ⇌ CN=C(CCl)CCN + O (water)", "delta_h_kj_per_mol": -0.9, "delta_g_kj_per_mol": 5.3, "log10_k": -0.9}
{"reaction": "NCCC(=O)CCl + NO (hydroxylamine) ⇌ NCCC(CCl)=NO + O (water)", "delta_h_kj_per_mol": -44.9, "delta_g_kj_per_mol": -38.0, "log10_k": 6.7}
{"reaction": "NCCC(=O)CCl + [H][H] (hydrogen) ⇌ NCCC(O)CCl", "delta_h_kj_per_mol": -79.6, "delta_g_kj_per_mol": -39.4, "log10_k": 6.9}
{"reaction": "NCCC(=O)CF + C (methane) ⇌ CCCN + O=CCF", "delta_h_kj_per_mol": 47.6, "delta_g_kj_per_mol": 37.8, "log10_k": -6.6}
{"reaction": "NCCC(=O)CF + ClCl (chlorine) ⇌ NCC(Cl)C(=O)CF + Cl (hydrogen chloride)", "delta_h_kj_per_mol": -113.7, "delta_g_kj_per_mol": -110.1, "log10_k": 19.3}
{"reaction": "NCCC(=O)CF + C#N (hydrogen cyanide) ⇌ N#CC(O)(CF)CCN", "delta_h_kj_per_mol": -66.1, "delta_g_kj_per_mol": -14.8, "log10_k": 2.6}
{"reaction": "NCCC(=O)CF + O (water) ⇌ NCCC(O)(O)CF", "delta_h_kj_per_mol": -44.2, "delta_g_kj_per_mol": 8.8, "log10_k": -1.5}
{"reaction": "NCCC(=O)CF + CN (methylamine) ⇌ CN=C(CF)CCN + O (water)", "delta_h_kj_per_mol": 1.7, "delta_g_kj_per_mol": 6.7, "log10_k": -1.2}
{"reaction": "NCCC(=O)CF + C (methane) ⇌ CCC(=O)CF + CN (methylamine)", "delta_h_kj_per_mol": 19.2, "delta_g_kj_per_mol": 10.0, "log10_k": -1.7}
{"reaction": "NCCC(=O)CF + CO (methanol) ⇌ COC(O)(CF)CCN", "delta_h_kj_per_mol": -53.6, "delta_g_kj_per_mol": 5.0, "log10_k": -0.9}
{"reaction": "NCCC(=O)CF + NO (hydroxylamine) ⇌ NCCC(CF)=NO + O (water)", "delta_h_kj_per_mol": -44.8, "delta_g_kj_per_mol": -38.4, "log10_k": 6.7}
{"reaction": "NCCC(=O)Oc1ccccc1 + C (methane) ⇌ CC(=O)Oc1ccccc1 (phenyl acetate) + CCN (ethylamine)", "delta_h_kj_per_mol": 16.6, "delta_g_kj_per_mol": 4.3, "log10_k": -0.8}
{"reaction": "NCCC(=O)Oc1ccccc1 + ClCl (chlorine) ⇌ NCCC(=O)Oc1cccc(Cl)c1 + Cl (hydrogen chloride)", "delta_h_kj_per_mol": -121.1, "delta_g_kj_per_mol": -118.4, "log10_k": 20.7}
{"reaction": "NCCC(=O)Oc1ccccc1 + ClCl (chlorine) ⇌ NC(Cl)CC(=O)Oc1ccccc1 + Cl (hydrogen chloride)", "delta_h_kj_per_mol": -145.6, "delta_g_kj_per_mol": -140.8, "log10_k": 24.7}
{"reaction": "NCCC(=O)Oc1ccccc1 + O[N+](=O)[O-] (nitric acid) ⇌ NCCC(=O)Oc1ccccc1[N+](=O)[O-] + O (water)", "delta_h_kj_per_mol": -112.5, "delta_g_kj_per_mol": -103.9, "log10_k": 18.2}
{"reaction": "NCCC(=O)Oc1ccccc1 + C (methane) ⇌ CCC(=O)Oc1ccccc1 + CN (methylamine)", "delta_h_kj_per_mol": 23.4, "delta_g_kj_per_mol": 12.9, "log10_k": -2.3}
{"reaction": "NCCC(=O)Oc1ccccc1 + O[N+](=O)[O-] (nitric acid) ⇌ NCCC(=O)Oc1cccc([N+](=O)[O-])c1 + O (water)", "delta_h_kj_per_mol": -123.9, "delta_g_kj_per_mol": -117.2, "log10_k": 20.5}
{"reaction": "NCCC(=O)Oc1ccccc1 + ClCl (chlorine) ⇌ NCCC(=O)Oc1ccc(Cl)cc1 + Cl (hydrogen chloride)", "delta_h_kj_per_mol": -120.9, "delta_g_kj_per_mol": -118.3, "log10_k": 20.7}
{"reaction": "NCCC(=O)Oc1ccccc1 + O (water) ⇌ NCCC(=O)O + Oc1ccccc1 (phenol)", "delta_h_kj_per_mol": -8.5, "delta_g_kj_per_mol": -14.1, "log10_k": 2.5}